## Reaction enthalpies from bond strengths, computed (isolated molecules, 298.15 K, bond dissociation enthalpies in kJ/mol, from a machine-learned potential, ±2 kJ/mol)

CC(C)(C)c1cnccc1CO + [H][H] -> O + Cc1ccncc1C(C)(C)C
Broken: O-C in CC(C)(C)c1cnccc1CO 339, H-H in [H][H] 435
Formed: O-H in O 496, C-H in Cc1ccncc1C(C)(C)C 377
ΔH = 774 - 873 = -99 kJ/mol

CC(C)(C)c1cnccc1Cc1ccccc1 + CCl -> Cc1ccccc1 + CC(C)(C)c1cnccc1CCl
Broken: C-C in CC(C)(C)c1cnccc1Cc1ccccc1 380, C-Cl in CCl 350
Formed: C-C in Cc1ccccc1 431, C-Cl in CC(C)(C)c1cnccc1CCl 298
ΔH = 730 - 729 = 1 kJ/mol

CC(C)(C)c1cnccc1O + ClCl -> CC(C)(C)c1c(O)ccnc1Cl + Cl
Broken: C-H in CC(C)(C)c1cnccc1O 442, Cl-Cl in ClCl 242
Formed: C-Cl in CC(C)(C)c1c(O)ccnc1Cl 345, H-Cl in Cl 431
ΔH = 684 - 776 = -92 kJ/mol

CC(C)(C)c1cnccc1[N+](=O)[O-] + ClCl -> Cl + CC(C)(C)c1cnc(Cl)cc1[N+](=O)[O-]
Broken: H-C in CC(C)(C)c1cnccc1[N+](=O)[O-] 454, Cl-Cl in ClCl 242
Formed: H-Cl in Cl 431, C-Cl in CC(C)(C)c1cnc(Cl)cc1[N+](=O)[O-] 388
ΔH = 696 - 819 = -123 kJ/mol

CC(C)c1ccncc1C(=O)O + O -> CO + CCc1ccncc1C(=O)O
Broken: C-C in CC(C)c1ccncc1C(=O)O 320, O-H in O 496
Formed: C-O in CO 384, C-H in CCc1ccncc1C(=O)O 369
ΔH = 816 - 753 = 63 kJ/mol

CC(C)c1ccncc1S + Cl -> CC(C)(Cl)c1ccncc1S + [H][H]
Broken: C-H in CC(C)c1ccncc1S 373, Cl-H in Cl 431
Formed: C-Cl in CC(C)(Cl)c1ccncc1S 303, H-H in [H][H] 435
ΔH = 804 - 738 = 66 kJ/mol